Bond dissociation enthalpies (calculated, isolated molecules, 298.15 K, from a machine-learned potential, ±2 kJ/mol)

FC(F)(F)OC1CCC2COCCC21

bond: radicals formed | bond dissociation enthalpy (kJ/mol)
C-H: FC(F)(F)OC1CCC2COCC[C]21 + [H] (hydrogen atom) | 399.8
C-H: FC(F)(F)OC1CCC2[CH]OCCC21 + [H] (hydrogen atom) | 401.6
C-H: FC(F)(F)OC1CCC2CO[CH]CC21 + [H] (hydrogen atom) | 402.5
C-H: FC(F)(F)OC1CC[C]2COCCC21 + [H] (hydrogen atom) | 404.2
C-H: FC(F)(F)OC1[CH]CC2COCCC21 + [H] (hydrogen atom) | 404.7
C-H: FC(F)(F)OC1C[CH]C2COCCC21 + [H] (hydrogen atom) | 406.8
C-H: FC(F)(F)O[C]1CCC2COCCC12 + [H] (hydrogen atom) | 408.8
C-O: [O]C(F)(F)F + [CH]1CCC2COCCC12 | 410.8
C-H: FC(F)(F)OC1CCC2COC[CH]C21 + [H] (hydrogen atom) | 414.7
C-O: F[C](F)F + [O]C1CCC2COCCC12 | 439.2
C-F: [F] (fluorine atom) + F[C](F)OC1CCC2COCCC21 | 535.8

Nc1ccc(C2C=C2c2ccc(Cl)cc2)cc1

C-H: Nc1ccc([C]2C=C2c2ccc(Cl)cc2)cc1 + [H] (hydrogen atom) | 372.2
N-H: [NH]c1ccc(C2C=C2c2ccc(Cl)cc2)cc1 + [H] (hydrogen atom) | 373.0
C-Cl: Nc1ccc(C2C=C2c2cc[c]cc2)cc1 + [Cl] (chlorine atom) | 405.9
C-N: [NH2] (amino radical) + Clc1ccc(C2=CC2c2cc[c]cc2)cc1 | 434.4
C-H: Nc1ccc(C2[C]=C2c2ccc(Cl)cc2)cc1 + [H] (hydrogen atom) | 439.5
C-C: Nc1cc[c]cc1 + Clc1ccc(C2=C[CH]2)cc1 | 441.2
C-H: Nc1c[c]c(C2C=C2c2ccc(Cl)cc2)cc1 + [H] (hydrogen atom) | 471.1
C-H: Nc1[c]cc(C2C=C2c2ccc(Cl)cc2)cc1 + [H] (hydrogen atom) | 472.6
C-H: Nc1ccc(C2C=C2c2[c]cc(Cl)cc2)cc1 + [H] (hydrogen atom) | 475.7
C-H: Nc1ccc(C2C=C2c2c[c]c(Cl)cc2)cc1 + [H] (hydrogen atom) | 478.3
C-C: Nc1ccc(C2[C]=C2)cc1 + Clc1cc[c]cc1 | 481.8

ClC1CCC(C2CC2)C1

C-Cl: [Cl] (chlorine atom) + [CH]1CCC(C2CC2)C1 | 349.6
C-H: ClC1CC[C](C2CC2)C1 + [H] (hydrogen atom) | 392.8
C-H: Cl[C]1CCC(C2CC2)C1 + [H] (hydrogen atom) | 398.6
C-H: ClC1[CH]CC(C2CC2)C1 + [H] (hydrogen atom) | 399.1
C-C: ClC1C[CH]CC1 + [CH]1CC1 | 399.8
C-H: ClC1[CH]C(C2CC2)CC1 + [H] (hydrogen atom) | 403.1
C-H: ClC1C[CH]C(C2CC2)C1 + [H] (hydrogen atom) | 405.5
C-H: ClC1CCC([C]2CC2)C1 + [H] (hydrogen atom) | 444.7
C-H: ClC1CCC(C2[CH]C2)C1 + [H] (hydrogen atom) | 455.9

OCCc1cncnc1

C-C: [CH2]O + [CH2]c1cncnc1 | 316.2
C-H: OC[CH]c1cncnc1 + [H] (hydrogen atom) | 377.2
C-O: [OH] (hydroxyl radical) + [CH2]Cc1cncnc1 | 397.7
C-H: O[CH]Cc1cncnc1 + [H] (hydrogen atom) | 399.0
C-C: [CH2]CO + [c]1cncnc1 | 439.9
O-H: [O]CCc1cncnc1 + [H] (hydrogen atom) | 442.3
C-H: OCCc1[c]ncnc1 + [H] (hydrogen atom) | 443.7
C-H: OCCc1cn[c]nc1 + [H] (hydrogen atom) | 456.4

CS(=O)(=O)c1nc2ccc(C(N)=O)cc2[nH]1

C-S: [CH3] (methyl radical) + NC(=O)c1ccc2nc([S](=O)=O)[nH]c2c1 | 312.3
C-S: C[S](=O)=O + NC(=O)c1ccc2n[c][nH]c2c1 | 346.3
C-N: CS(=O)(=O)c1nc2ccc([C]=O)cc2[nH]1 + [NH2] (amino radical) | 411.3
C-C: CS(=O)(=O)c1nc2cc[c]cc2[nH]1 + N[C]=O | 423.6
N-H: CS(=O)(=O)C1=Nc2ccc(C(N)=O)cc2[N]1 + [H] (hydrogen atom) | 433.7
C-H: [CH2]S(=O)(=O)c1nc2ccc(C(N)=O)cc2[nH]1 + [H] (hydrogen atom) | 438.7
N-H: CS(=O)(=O)c1nc2ccc(C([NH])=O)cc2[nH]1 + [H] (hydrogen atom) | 462.6
C-H: CS(=O)(=O)c1nc2c[c]c(C(N)=O)cc2[nH]1 + [H] (hydrogen atom) | 465.8
C-H: CS(=O)(=O)c1nc2ccc(C(N)=O)[c]c2[nH]1 + [H] (hydrogen atom) | 472.8
C-H: CS(=O)(=O)c1nc2[c]cc(C(N)=O)cc2[nH]1 + [H] (hydrogen atom) | 481.7

N#Cc1cc(CN)nc(Br)n1

C-N: [CH2]c1cc(C#N)nc(Br)n1 + [NH2] (amino radical) | 320.2
C-Br: N#Cc1cc(CN)n[c]n1 + [Br] (bromine atom) | 324.6
C-H: N#Cc1cc([CH]N)nc(Br)n1 + [H] (hydrogen atom) | 325.2
C-C: N#Cc1c[c]nc(Br)n1 + [CH2]N | 399.5
N-H: N#Cc1cc(C[NH])nc(Br)n1 + [H] (hydrogen atom) | 419.0
C-H: N#Cc1[c]c(CN)nc(Br)n1 + [H] (hydrogen atom) | 489.5
C-C: [C]#N + NCc1c[c]nc(Br)n1 | 518.1